# Electron affinities of radicals, calculated (isolated molecules, 298.15 K, machine-learned potential, ±2 kJ/mol)

radical: anion | electron affinity (kJ/mol)
- O=C[C]1C=COC1: O=C[C-]1C=COC1 | 142
- O=C(O)[CH]C1C=COC1: O=C(O)[CH-]C1C=COC1 | 190
- [O]C(=O)CC1C=COC1: O=C([O-])CC1C=COC1 | 347